**Computed vibrations (isolated molecules, harmonic)**

**C/N=C(/CC(=O)OC)C(C)(C)C, C9H17NO2**

Harmonic vibrations (cm^-1): 23, 46, 66, 108, 153, 169, 169, 178, 211, 242, 266, 268, 303, 325, 331, 355, 393, 395, 408, 440, 588, 606, 627, 694, 765, 858, 910, 932, 953, 954, 965, 1028, 1047, 1055, 1074, 1111, 1125, 1176, 1186, 1214, 1231, 1233, 1244, 1259, 1304, 1378, 1401, 1402, 1428, 1442, 1456, 1479, 1483, 1492, 1497, 1499, 1501, 1508, 1511, 1519, 1527, 1535, 1706, 1791, 3034, 3037, 3039, 3043, 3065, 3077, 3100, 3106, 3108, 3118, 3126, 3128, 3129, 3147, 3150, 3158, 3180
Zero-point energy: 159.1 kcal/mol
Entropy at 298.15 K (vibrations below 60 cm^-1 counted as 60): 494.2 J/(mol K)
Rotational constants (GHz): 1.544, 0.567, 0.503

**C/N=C(\CC(=O)OC)C(C)(C)C, C9H17NO2**

Harmonic vibrations (cm^-1): 20, 48, 66, 102, 115, 154, 178, 186, 212, 227, 251, 284, 288, 310, 324, 344, 378, 390, 412, 477, 555, 605, 611, 718, 798, 858, 917, 940, 950, 959, 966, 1029, 1036, 1045, 1062, 1101, 1134, 1169, 1186, 1193, 1222, 1245, 1256, 1266, 1331, 1371, 1400, 1404, 1430, 1433, 1466, 1479, 1484, 1487, 1489, 1493, 1497, 1507, 1508, 1512, 1522, 1524, 1712, 1797, 3010, 3029, 3033, 3040, 3066, 3076, 3083, 3103, 3106, 3108, 3118, 3121, 3122, 3124, 3136, 3149, 3181
Zero-point energy: 158.7 kcal/mol
Entropy at 298.15 K (vibrations below 60 cm^-1 counted as 60): 498.4 J/(mol K)
Rotational constants (GHz): 1.590, 0.562, 0.500

**C/N=C(\CC(=O)OC)OC, C6H11NO3**

Harmonic vibrations (cm^-1): 1, 21, 63, 102, 145, 166, 187, 196, 229, 290, 295, 326, 382, 470, 567, 602, 664, 753, 855, 923, 941, 1040, 1069, 1102, 1115, 1162, 1186, 1186, 1194, 1217, 1226, 1244, 1334, 1388, 1439, 1459, 1479, 1482, 1490, 1497, 1502, 1508, 1509, 1526, 1744, 1804, 3012, 3058, 3068, 3076, 3081, 3131, 3136, 3137, 3152, 3171, 3184
Zero-point energy: 109.1 kcal/mol
Entropy at 298.15 K (vibrations below 60 cm^-1 counted as 60): 450.8 J/(mol K)
Rotational constants (GHz): 2.345, 0.760, 0.660

**C/N=C(/CC(=O)OC)[Si](C)(C)C, C8H17NO2Si**

Harmonic vibrations (cm^-1): 21, 47, 68, 87, 111, 129, 136, 150, 156, 168, 182, 190, 204, 220, 234, 245, 270, 300, 335, 384, 478, 507, 587, 630, 672, 688, 698, 706, 720, 775, 784, 868, 870, 874, 910, 924, 1032, 1058, 1108, 1119, 1181, 1186, 1209, 1228, 1248, 1286, 1288, 1296, 1369, 1437, 1449, 1456, 1463, 1465, 1469, 1474, 1480, 1483, 1491, 1497, 1508, 1509, 1663, 1782, 3026, 3028, 3029, 3031, 3050, 3066, 3102, 3102, 3105, 3111, 3112, 3113, 3127, 3129, 3131, 3148, 3182
Zero-point energy: 151.8 kcal/mol
Entropy at 298.15 K (vibrations below 60 cm^-1 counted as 60): 543.6 J/(mol K)
Rotational constants (GHz): 1.210, 0.510, 0.439

**C/N=C(\CC(=O)OC)[Si](C)(C)C, C8H17NO2Si**

Harmonic vibrations (cm^-1): 18, 39, 57, 85, 100, 120, 129, 143, 155, 172, 179, 186, 196, 201, 214, 253, 279, 299, 328, 409, 443, 532, 610, 638, 684, 699, 705, 710, 768, 770, 810, 867, 868, 875, 881, 938, 1000, 1044, 1083, 1106, 1148, 1185, 1201, 1221, 1276, 1283, 1285, 1291, 1324, 1425, 1455, 1461, 1462, 1469, 1471, 1475, 1481, 1484, 1496, 1500, 1507, 1521, 1652, 1787, 3021, 3024, 3027, 3032, 3066, 3086, 3093, 3105, 3110, 3114, 3115, 3118, 3129, 3136, 3150, 3150, 3181
Zero-point energy: 151.7 kcal/mol
Entropy at 298.15 K (vibrations below 60 cm^-1 counted as 60): 547.6 J/(mol K)
Rotational constants (GHz): 1.061, 0.583, 0.467

**C/N=C(/CC(=O)OC)c1ccc(C#N)cc1, C12H12N2O2**

Harmonic vibrations (cm^-1): 18, 27, 54, 59, 89, 115, 135, 146, 160, 172, 210, 250, 261, 288, 331, 379, 400, 405, 467, 545, 551, 584, 599, 612, 659, 676, 733, 776, 805, 856, 862, 913, 930, 976, 991, 1034, 1039, 1056, 1088, 1122, 1129, 1178, 1186, 1199, 1205, 1217, 1222, 1240, 1300, 1317, 1337, 1380, 1432, 1440, 1451, 1480, 1494, 1497, 1508, 1508, 1543, 1601, 1658, 1716, 1792, 2281, 3027, 3061, 3068, 3106, 3118, 3119, 3151, 3184, 3184, 3202, 3211, 3216
Zero-point energy: 137.7 kcal/mol
Entropy at 298.15 K (vibrations below 60 cm^-1 counted as 60): 534.1 J/(mol K)
Rotational constants (GHz): 0.761, 0.316, 0.255